# Calculated enthalpies of isomers (isolated molecules, 298.15 K)

## C4H11N2OP (±0.016 eV)

| isomer | ΔH relative to the lowest isomer listed (eV) |
| --- | --- |
| CN(CP(C)C)N=O | 2.200 |
| CP(C)C[C@H](N)N=O | 2.154 |
| CN(C)C[P@H]C(N)=O | 0.361 |
| CC(=O)NC[P@H]CN | 0.000 |

## C16H27N3O2Si (±0.014 eV)

| isomer | ΔH relative to the lowest isomer listed (eV) |
| --- | --- |
| C#Cc1cnc(NO)n1CCC[C@H]1OCCC[C@H]1[Si](C)(C)C | 0.080 |
| C#Cc1cnc(NO)n1CCC[C@H]1OCCC[C@@H]1[Si](C)(C)C | 0.000 |

## C6H9FS2 (±0.018 eV)

| isomer | ΔH relative to the lowest isomer listed (eV) |
| --- | --- |
| C#CCCSSCCF | 0.304 |
| CC#CCSSCCF | 0.155 |
| C=C[C@H](SC)S/C=C\F | 0.101 |
| C=C[C@H](S)S/C=C\CF | 0.045 |
| C=C[C@H](F)S/C=C\SC | 0.000 |

## C9H12O5 (±0.01 eV)

| isomer | ΔH relative to the lowest isomer listed (eV) |
| --- | --- |
| C=C[C@H](OC/C=C\C(=O)OC)C(=O)O | 0.038 |
| C=C[C@H](OC/C=C/C(=O)OC)C(=O)O | 0.000 |

## C4H10FN3 (±0.008 eV)

| isomer | ΔH relative to the lowest isomer listed (eV) |
| --- | --- |
| N[C@H]1C[C@@H](F)NCN1 | 0.164 |
| N[C@H]1C[C@H](F)NCN1 | 0.000 |

## C16H28N2O (±0.013 eV)

| isomer | ΔH relative to the lowest isomer listed (eV) |
| --- | --- |
| C/C(=N/[C@H]1CCNC[C@H]1C(C)C)[C@H]1C[C@H]2C[C@H]2CO1 | 0.061 |
| C/C(=N/[C@H]1CCNC[C@@H]1C(C)C)[C@H]1C[C@H]2C[C@H]2CO1 | 0.000 |

## C3H5FS (±0.007 eV)

| isomer | ΔH relative to the lowest isomer listed (eV) |
| --- | --- |
| C/C(F)=C\S | 0.048 |
| C/C(F)=C/S | 0.000 |

## C6H9NO2 (±0.008 eV)

| isomer | ΔH relative to the lowest isomer listed (eV) |
| --- | --- |
| C=C[C@H]1N[C@H]1C(=O)OC | 0.123 |
| C=C[C@H]1N[C@@H]1C(=O)OC | 0.000 |